Deprotonation enthalpies (computed, isolated molecules, 298.15 K, ±0.5 kcal/mol)

**CC(C)C(C)CC(N)=O**

ion formed,atom,deprotonation enthalpy (kcal/mol)
CC(C)C(C)CC([NH-])=O,N,358.6
CC(C)C(C)[CH-]C(N)=O,C,372.2

**C1CC2NCNC2C1**

ion formed,atom,deprotonation enthalpy (kcal/mol)
C1CC2[N-]CNC2C1,N,384.5